## Bonds broken and formed, computed (gas phase, 298.15 K, bond dissociation enthalpies in kcal/mol, machine-learned potential, ±0.6 kcal/mol)

O=[N+]([O-])c1ccnc(C2CC2)c1 + hydrogen bromide, Br → O=[N+]([O-])c1ccnc(Br)c1 + cyclopropane, C1CC1
Broken: C-C in O=[N+]([O-])c1ccnc(C2CC2)c1 112.6, Br-H in hydrogen bromide, Br 87.2
Formed: C-Br in O=[N+]([O-])c1ccnc(Br)c1 77.1, C-H in cyclopropane, C1CC1 108.7
ΔH = 199.8 - 185.8 = 14.0 kcal/mol

O=[N+]([O-])c1ccnc(Cl)c1 + bromine, BrBr → O=[N+]([O-])c1ccnc(Cl)c1Br + hydrogen bromide, Br
Broken: C-H in O=[N+]([O-])c1ccnc(Cl)c1 117.5, Br-Br in bromine, BrBr 46.0
Formed: C-Br in O=[N+]([O-])c1ccnc(Cl)c1Br 77.7, H-Br in hydrogen bromide, Br 87.2
ΔH = 163.5 - 164.9 = -1.4 kcal/mol